Vibrations of CP(C)C[C@H](O)CO, C5H13O2P, calculated (isolated molecules, harmonic)

Frequencies (harmonic, cm-1): 51, 76, 112, 152, 191, 204, 219, 240, 288, 303, 340, 427, 445, 475, 632, 696, 736, 777, 801, 829, 860, 914, 937, 944, 968, 1026, 1097, 1132, 1185, 1217, 1235, 1296, 1319, 1333, 1370, 1391, 1424, 1439, 1461, 1467, 1471, 1478, 1481, 1507, 2988, 3020, 3025, 3027, 3028, 3090, 3106, 3113, 3116, 3127, 3132, 3765, 3809
Zero-point energy: 474.3 kJ/mol
Entropy at 298.15 K (vibrations below 60 cm^-1 counted as 60): 425.8 J/(mol K)
Rotational constants (GHz): 3.097, 0.845, 0.796